## Electron affinities of radicals, calculated (isolated molecules, 298.15 K, ±0.5 kcal/mol)

radical: anion; electron affinity (kcal/mol)
- C#Cc1cc([O])on1: C#Cc1cc([O-])on1; 68.0
- [C]#Cc1cc(O)on1: [C-]#Cc1cc(O)on1; 83.1